Effects of one substituent, calculated (gas phase, 298.15 K, from a machine-learned potential, ±3 kJ/mol)

Bond dissociation enthalpy

substituent	molecule	product	bond dissociation enthalpy (kJ/mol)
mercapto	COC(=O)CS(=O)(=O)NCS	COC(=O)C[S](=O)=O + [NH]CS	321.8
methylthio	COC(=O)CS(=O)(=O)NCSC	COC(=O)C[S](=O)=O + CSC[NH]	321.8
formyl	COC(=O)CS(=O)(=O)NCC=O	COC(=O)C[S](=O)=O + [NH]CC=O	323.1
trifluoromethyl	COC(=O)CS(=O)(=O)NCC(F)(F)F	COC(=O)C[S](=O)=O + [NH]CC(F)(F)F	323.2
hydroxymethyl	COC(=O)CS(=O)(=O)NCCO	COC(=O)C[S](=O)=O + [NH]CCO	323.2
H	CNS(=O)(=O)CC(=O)OC	C[NH] + COC(=O)C[S](=O)=O	324.9
methyl	CCNS(=O)(=O)CC(=O)OC	CC[NH] + COC(=O)C[S](=O)=O	325.3
ethyl	CCCNS(=O)(=O)CC(=O)OC	CCC[NH] + COC(=O)C[S](=O)=O	325.4
amino	COC(=O)CS(=O)(=O)NCN	COC(=O)C[S](=O)=O + [NH]CN	325.5
tert-butyl	COC(=O)CS(=O)(=O)NCC(C)(C)C	COC(=O)C[S](=O)=O + CC(C)(C)C[NH]	325.9
acetoxy	COC(=O)CS(=O)(=O)NCOC(C)=O	COC(=O)C[S](=O)=O + CC(=O)OC[NH]	326.0
cyano	COC(=O)CS(=O)(=O)NCC#N	COC(=O)C[S](=O)=O + N#CC[NH]	326.5
fluoro	COC(=O)CS(=O)(=O)NCF	COC(=O)C[S](=O)=O + [NH]CF	326.8
benzyl	COC(=O)CS(=O)(=O)NCCc1ccccc1	COC(=O)C[S](=O)=O + [NH]CCc1ccccc1	326.8
vinyl	C=CCNS(=O)(=O)CC(=O)OC	C=CC[NH] + COC(=O)C[S](=O)=O	327.0
cyclopropyl	COC(=O)CS(=O)(=O)NCC1CC1	COC(=O)C[S](=O)=O + [NH]CC1CC1	328.1
bromo	COC(=O)CS(=O)(=O)NCBr	COC(=O)C[S](=O)=O + [NH]CBr	328.1
hydroxy	COC(=O)CS(=O)(=O)NCO	COC(=O)C[S](=O)=O + [NH]CO	331.7
phenyl	COC(=O)CS(=O)(=O)NCc1ccccc1	COC(=O)C[S](=O)=O + [NH]Cc1ccccc1	332.6
acetamido	COC(=O)CS(=O)(=O)NCNC(C)=O	COC(=O)C[S](=O)=O + CC(=O)NC[NH]	335.1

substituent	molecule	product	bond dissociation enthalpy (kJ/mol)
H	FC1CCNCC1	F[C]1CCNCC1 + [H]	411.2
hydroxy	ON1CCC(F)CC1	ON1CC[C](F)CC1 + [H]	411.4
acetamido	CC(=O)NN1CCC(F)CC1	CC(=O)NN1CC[C](F)CC1 + [H]	411.8
tert-butyl	CC(C)(C)N1CCC(F)CC1	CC(C)(C)N1CC[C](F)CC1 + [H]	412.1
hydroxymethyl	OCN1CCC(F)CC1	OCN1CC[C](F)CC1 + [H]	412.5
methoxycarbonyl	COC(=O)N1CCC(F)CC1	COC(=O)N1CC[C](F)CC1 + [H]	413.0
vinyl	C=CN1CCC(F)CC1	C=CN1CC[C](F)CC1 + [H]	413.0
acetyl	CC(=O)N1CCC(F)CC1	CC(=O)N1CC[C](F)CC1 + [H]	413.3
carboxy	O=C(O)N1CCC(F)CC1	O=C(O)N1CC[C](F)CC1 + [H]	413.5
mercapto	FC1CCN(S)CC1	F[C]1CCN(S)CC1 + [H]	414.0
carbamoyl	NC(=O)N1CCC(F)CC1	NC(=O)N1CC[C](F)CC1 + [H]	414.0
trifluoromethyl	FC1CCN(C(F)(F)F)CC1	F[C]1CCN(C(F)(F)F)CC1 + [H]	414.2
fluoro	FC1CCN(F)CC1	F[C]1CCN(F)CC1 + [H]	415.4
methylsulfonyl	CS(=O)(=O)N1CCC(F)CC1	CS(=O)(=O)N1CC[C](F)CC1 + [H]	416.1
cyano	N#CN1CCC(F)CC1	N#CN1CC[C](F)CC1 + [H]	416.1
bromo	FC1CCN(Br)CC1	F[C]1CCN(Br)CC1 + [H]	416.7
methyl	CN1CCC(F)CC1	CN1CC[C](F)CC1 + [H]	417.2
benzyl	FC1CCN(Cc2ccccc2)CC1	F[C]1CCN(Cc2ccccc2)CC1 + [H]	417.4
aminomethyl	NCN1CCC(F)CC1	NCN1CC[C](F)CC1 + [H]	417.5
nitro	O=[N+]([O-])N1CCC(F)CC1	O=[N+]([O-])N1CC[C](F)CC1 + [H]	418.1

Proton affinity

substituent	molecule	product	proton affinity (kJ/mol)
trifluoromethyl	FC(F)(F)c1cc(-c2ccccc2)on1	FC(F)(F)c1cc(-c2ccccc2)o[nH+]1	846.6
carboxy	O=C(O)c1cc(-c2ccccc2)on1	O=C(O)c1cc(-c2ccccc2)o[nH+]1	870.7
H	c1ccc(-c2ccno2)cc1	c1ccc(-c2cc[nH+]o2)cc1	883.2
ethynyl	C#Cc1cc(-c2ccccc2)on1	C#Cc1cc(-c2ccccc2)o[nH+]1	885.9
methoxycarbonyl	COC(=O)c1cc(-c2ccccc2)on1	COC(=O)c1cc(-c2ccccc2)o[nH+]1	886.3
vinyl	C=Cc1cc(-c2ccccc2)on1	C=Cc1cc(-c2ccccc2)o[nH+]1	900.9
methoxy	COc1cc(-c2ccccc2)on1	COc1cc(-c2ccccc2)o[nH+]1	902.6
isopropyl	CC(C)c1cc(-c2ccccc2)on1	CC(C)c1cc(-c2ccccc2)o[nH+]1	913.5
phenyl	c1ccc(-c2cc(-c3ccccc3)on2)cc1	c1ccc(-c2cc(-c3ccccc3)o[nH+]2)cc1	913.8
cyclobutyl	c1ccc(-c2cc(C3CCC3)no2)cc1	c1ccc(-c2cc(C3CCC3)[nH+]o2)cc1	915.1
cyclopropyl	c1ccc(-c2cc(C3CC3)no2)cc1	c1ccc(-c2cc(C3CC3)[nH+]o2)cc1	917.1
tert-butyl	CC(C)(C)c1cc(-c2ccccc2)on1	CC(C)(C)c1cc(-c2ccccc2)o[nH+]1	918.4
benzyl	c1ccc(Cc2cc(-c3ccccc3)on2)cc1	c1ccc(Cc2cc(-c3ccccc3)o[nH+]2)cc1	922.2
acetamido	CC(=O)Nc1cc(-c2ccccc2)on1	CC(=O)Nc1cc(-c2ccccc2)o[nH+]1	926.9